Computed vibrations (isolated molecules, harmonic):

N#CCCO/C=C\C(N)=O, C6H8N2O2:

Frequencies (harmonic, cm-1): 28, 43, 51, 115, 136, 199, 277, 310, 331, 366, 376, 406, 538, 591, 614, 718, 729, 824, 834, 864, 920, 952, 1036, 1060, 1100, 1124, 1154, 1252, 1271, 1294, 1365, 1374, 1418, 1459, 1471, 1525, 1621, 1694, 1749, 2304, 3034, 3075, 3088, 3129, 3159, 3227, 3602, 3742
Zero-point energy: 88.0 kcal/mol
Entropy at 298.15 K (vibrations below 60 cm^-1 counted as 60): 431.0 J/(mol K)
Rotational constants (GHz): 2.415, 0.738, 0.580

N#CCCO/C=C/[N+](=O)[O-], C5H6N2O3:

Frequencies (harmonic, cm-1): 47, 70, 78, 110, 175, 183, 262, 313, 348, 369, 509, 537, 585, 730, 787, 805, 822, 953, 994, 1009, 1031, 1096, 1099, 1241, 1273, 1280, 1316, 1324, 1336, 1399, 1438, 1487, 1527, 1581, 1695, 2305, 3040, 3080, 3092, 3134, 3235, 3280
Zero-point energy: 72.9 kcal/mol
Entropy at 298.15 K (vibrations below 60 cm^-1 counted as 60): 419.4 J/(mol K)
Rotational constants (GHz): 4.157, 0.455, 0.412

N#CCCO/C=C\[N+](=O)[O-], C5H6N2O3:

Frequencies (harmonic, cm-1): 33, 38, 82, 85, 142, 197, 338, 353, 376, 393, 421, 576, 650, 725, 792, 801, 839, 898, 945, 947, 1022, 1066, 1098, 1169, 1252, 1277, 1332, 1372, 1380, 1412, 1441, 1468, 1514, 1573, 1718, 2300, 3058, 3072, 3126, 3142, 3165, 3280
Zero-point energy: 72.7 kcal/mol
Entropy at 298.15 K (vibrations below 60 cm^-1 counted as 60): 419.0 J/(mol K)
Rotational constants (GHz): 2.758, 0.684, 0.609

N#CCCO/C=C/c1ccc(C#N)cc1, C12H10N2O:

Frequencies (harmonic, cm-1): 22, 37, 55, 89, 100, 108, 158, 170, 212, 269, 282, 325, 369, 405, 406, 448, 478, 532, 551, 557, 602, 657, 734, 768, 804, 826, 847, 864, 890, 953, 961, 976, 987, 1020, 1038, 1094, 1100, 1132, 1196, 1204, 1228, 1239, 1275, 1304, 1315, 1321, 1332, 1352, 1371, 1433, 1445, 1486, 1528, 1549, 1602, 1658, 1694, 2279, 2304, 3029, 3078, 3079, 3132, 3184, 3192, 3195, 3210, 3211, 3214
Zero-point energy: 120.8 kcal/mol
Entropy at 298.15 K (vibrations below 60 cm^-1 counted as 60): 499.1 J/(mol K)
Rotational constants (GHz): 2.626, 0.173, 0.163

N#CCCO/C=C/c1ccc(N)cc1, C11H12N2O:

Frequencies (harmonic, cm-1): 22, 44, 60, 92, 110, 125, 196, 215, 269, 271, 287, 358, 370, 393, 414, 434, 472, 522, 541, 616, 642, 654, 732, 803, 819, 825, 829, 852, 888, 946, 953, 957, 968, 1022, 1033, 1090, 1094, 1101, 1146, 1198, 1201, 1239, 1265, 1305, 1310, 1317, 1319, 1344, 1360, 1367, 1433, 1469, 1485, 1530, 1560, 1627, 1656, 1675, 1696, 2302, 3023, 3070, 3079, 3131, 3167, 3170, 3183, 3185, 3190, 3212, 3568, 3671
Zero-point energy: 132.2 kcal/mol
Entropy at 298.15 K (vibrations below 60 cm^-1 counted as 60): 488.8 J/(mol K)
Rotational constants (GHz): 2.636, 0.205, 0.192

N#CCCO/C=C/c1ccccc1, C11H11NO:

Frequencies (harmonic, cm-1): 25, 52, 65, 94, 125, 136, 220, 254, 285, 325, 370, 409, 425, 492, 517, 548, 628, 673, 705, 760, 808, 836, 854, 884, 926, 952, 957, 986, 1003, 1016, 1022, 1052, 1092, 1100, 1102, 1173, 1199, 1203, 1239, 1267, 1307, 1316, 1320, 1342, 1361, 1369, 1433, 1484, 1486, 1530, 1534, 1625, 1652, 1696, 2303, 3026, 3074, 3079, 3132, 3173, 3179, 3188, 3190, 3197, 3210, 3213
Zero-point energy: 121.8 kcal/mol
Entropy at 298.15 K (vibrations below 60 cm^-1 counted as 60): 462.5 J/(mol K)
Rotational constants (GHz): 2.700, 0.260, 0.239